Enthalpies of isomers of C5H6FN (calculated, isolated molecules, 298.15 K, ±0.014 eV):

isomer: relative enthalpy (eV)
C#C[C@H]1C[N@]1CF: 2.743
CC#C/C=N/CF: 1.839
FC1C=CNC=C1: 0.326
Cc1ccc(F)[nH]1: 0.000
N#C[C@H]1CC[C@@H]1F: 0.607
N#CC/C=C/CF: 0.567
C#CC/C=N/CF: 1.996
N#CC[C@H]1C[C@@H]1F: 0.912
C#C[C@H]1N[C@@H]1CF: 2.647
C=C/C=C/C=N/F: 2.609
C=CC[C@H](F)C#N: 0.746
C#CC/N=C/CF: 2.333